Computed reaction energies (gas phase, 298.15 K, ±2 kJ/mol):

| reaction | type | heat of reaction (kJ/mol) | Gibbs energy of reaction (kJ/mol) |
| --- | --- | --- | --- |
| O=C(CF)SCCl + OO → O=C(CF)S(=O)CCl + O | oxidation of the sulfur atom with hydrogen peroxide | -160 | -155 |
| C=CCC(N)=S + BrBr → NC(=S)CC(Br)CBr | addition of bromine to the C=C bond | -123 | -73 |